Bond strengths, computed (isolated molecules, 298.15 K, ±0.5 kcal/mol)

**NC(=O)N1C=CC=CC1**

bond,radicals formed,bond dissociation enthalpy (kcal/mol)
C-H,NC(=O)N1C=[C]C=CC1 + [H] (hydrogen atom),115.1
C-H,NC(=O)N1C=C[C]=CC1 + [H] (hydrogen atom),111.9
C-H,NC(=O)N1C=CC=[C]C1 + [H] (hydrogen atom),111.9
C-H,NC(=O)N1[C]=CC=CC1 + [H] (hydrogen atom),107.6
N-H,[NH]C(=O)N1C=CC=CC1 + [H] (hydrogen atom),100.9
C-N,[NH2] (amino radical) + O=[C]N1C=CC=CC1,96.8
C-N,N[C]=O + C1=CC[N]C=C1,70.5
C-H,NC(=O)N1[CH]C=CC=C1 + [H] (hydrogen atom),70.1

**OB(O)OCC1CCC1**

bond,radicals formed,bond dissociation enthalpy (kcal/mol)
B-O,[OH] (hydroxyl radical) + O[B]OCC1CCC1,149.4
B-O,O[B]O + [O]CC1CCC1,135.5
O-H,[O]B(O)OCC1CCC1 + [H] (hydrogen atom),119.7
C-H,OB(O)OCC1[CH]CC1 + [H] (hydrogen atom),100.1
C-H,OB(O)OCC1C[CH]C1 + [H] (hydrogen atom),99.8
C-H,OB(O)OC[C]1CCC1 + [H] (hydrogen atom),99.2
C-O,[O]B(O)O + [CH2]C1CCC1,96.1
C-H,OB(O)O[CH]C1CCC1 + [H] (hydrogen atom),95.3
C-C,[CH2]OB(O)O + [CH]1CCC1,89.1

**COc1ccnc(S)n1**

bond,radicals formed,bond dissociation enthalpy (kcal/mol)
C-H,COc1[c]cnc(S)n1 + [H] (hydrogen atom),116.6
C-H,COc1c[c]nc(S)n1 + [H] (hydrogen atom),108.2
C-O,C[O] (methoxy radical) + Sc1n[c]ccn1,106.6
C-H,[CH2]Oc1ccnc(S)n1 + [H] (hydrogen atom),99.3
S-H,COc1ccnc([S])n1 + [H] (hydrogen atom),89.6
C-S,COc1ccn[c]n1 + [SH] (sulfanyl radical),87.2
C-O,[CH3] (methyl radical) + [O]c1ccnc(S)n1,80.0

**O=CCOCC1CC1**

bond,radicals formed,bond dissociation enthalpy (kcal/mol)
C-H,O=CCOCC1[CH]C1 + [H] (hydrogen atom),108.9
C-H,O=CCOC[C]1CC1 + [H] (hydrogen atom),107.4
C-C,[CH2]OCC=O + [CH]1CC1,96.2
C-H,O=CCO[CH]C1CC1 + [H] (hydrogen atom),94.8
C-H,O=[C]COCC1CC1 + [H] (hydrogen atom),88.7
C-O,[O]CC=O + [CH2]C1CC1,83.5
C-H,O=C[CH]OCC1CC1 + [H] (hydrogen atom),82.7
C-C,[CH]=O (formyl radical) + [CH2]OCC1CC1,78.5
C-O,[CH2]C=O + [O]CC1CC1,76.3

**O=C1OC(O)CC1Cl**

bond,radicals formed,bond dissociation enthalpy (kcal/mol)
O-H,[O]C1CC(Cl)C(=O)O1 + [H] (hydrogen atom),107.3
C-O,O=C1O[CH]CC1Cl + [OH] (hydroxyl radical),101.2
C-H,O=C1OC(O)[CH]C1Cl + [H] (hydrogen atom),100.6
C-H,O=C1O[C](O)CC1Cl + [H] (hydrogen atom),98.2
C-H,O=C1OC(O)C[C]1Cl + [H] (hydrogen atom),90.4
C-Cl,O=C1[CH]CC(O)O1 + [Cl] (chlorine atom),75.2

**CP(C)N=CC=CCl**

bond,radicals formed,bond dissociation enthalpy (kcal/mol)
C-H,CP(C)N=CC=[C]Cl + [H] (hydrogen atom),108.8
C-H,CP(C)N=C[C]=CCl + [H] (hydrogen atom),105.4
C-C,[CH]=NP(C)C + [CH]=CCl,102.5
C-H,[CH2]P(C)N=CC=CCl + [H] (hydrogen atom),98.0
C-Cl,[CH]=CC=NP(C)C + [Cl] (chlorine atom),95.9
C-H,CP(C)N=[C]C=CCl + [H] (hydrogen atom),95.5
C-P,[CH3] (methyl radical) + C[P]N=CC=CCl,70.1
N-P,C[P]C + [N]=CC=CCl,69.0

**O=C(O)C1CSCS1**

bond,radicals formed,bond dissociation enthalpy (kcal/mol)
C-O,O=[C]C1CSCS1 + [OH] (hydroxyl radical),108.3
O-H,[O]C(=O)C1CSCS1 + [H] (hydrogen atom),105.0
C-H,O=C(O)C1[CH]SCS1 + [H] (hydrogen atom),90.8
C-H,O=C(O)C1CS[CH]S1 + [H] (hydrogen atom),87.7
C-H,O=C(O)[C]1CSCS1 + [H] (hydrogen atom),81.8
C-C,O=[C]O + [CH]1CSCS1,81.6

**CCO[SiH3]**

bond,radicals formed,bond dissociation enthalpy (kcal/mol)
O-Si,CC[O] + [SiH3],112.1
C-H,[CH2]CO[SiH3] + [H] (hydrogen atom),102.7
C-O,[CH2]C (ethyl radical) + [O][SiH3],96.3
C-H,C[CH]O[SiH3] + [H] (hydrogen atom),95.4
Si-H,CCO[SiH2] + [H] (hydrogen atom),92.7
C-C,[CH3] (methyl radical) + [CH2]O[SiH3],88.1